Bond strengths (computed, isolated molecules, 298.15 K, from a machine-learned potential, ±0.5 kcal/mol)

NCc1cc([N+](=O)[O-])on1

bond,radicals formed,bond dissociation enthalpy (kcal/mol)
C-N,[NH2] (amino radical) + [CH2]c1cc([N+](=O)[O-])on1,77.2
C-C,[CH2]N + O=[N+]([O-])c1c[c]no1,103.3
N-H,[NH]Cc1cc([N+](=O)[O-])on1 + [H] (hydrogen atom),101.0
C-H,N[CH]c1cc([N+](=O)[O-])on1 + [H] (hydrogen atom),79.7
C-H,NCc1[c]c([N+](=O)[O-])on1 + [H] (hydrogen atom),123.4
C-N,NCc1c[c]on1 + O=[N+][O-],70.1

NCc1ccno1

bond,radicals formed,bond dissociation enthalpy (kcal/mol)
C-N,[NH2] (amino radical) + [CH2]c1ccno1,72.8
C-C,[CH2]N + [c]1ccno1,103.9
N-H,[NH]Cc1ccno1 + [H] (hydrogen atom),100.6
C-H,N[CH]c1ccno1 + [H] (hydrogen atom),81.0
C-H,NCc1[c]cno1 + [H] (hydrogen atom),121.3
C-H,NCc1c[c]no1 + [H] (hydrogen atom),116.6

Nc1cc(-c2ccc([N+](=O)[O-])cc2)no1

bond,radicals formed,bond dissociation enthalpy (kcal/mol)
C-N,[NH2] (amino radical) + O=[N+]([O-])c1ccc(-c2c[c]on2)cc1,113.5
C-C,Nc1c[c]no1 + O=[N+]([O-])c1cc[c]cc1,123.1
N-H,[NH]c1cc(-c2ccc([N+](=O)[O-])cc2)no1 + [H] (hydrogen atom),87.9
C-H,Nc1[c]c(-c2ccc([N+](=O)[O-])cc2)no1 + [H] (hydrogen atom),121.4
C-H,Nc1cc(-c2[c]cc([N+](=O)[O-])cc2)no1 + [H] (hydrogen atom),113.2
C-H,Nc1cc(-c2c[c]c([N+](=O)[O-])cc2)no1 + [H] (hydrogen atom),115.6
C-N,Nc1cc(-c2cc[c]cc2)no1 + O=[N+][O-],73.7

Nc1cc(Br)on1

bond,radicals formed,bond dissociation enthalpy (kcal/mol)
C-N,[NH2] (amino radical) + Brc1c[c]no1,110.2
C-Br,Nc1c[c]on1 + [Br] (bromine atom),84.1
N-H,[NH]c1cc(Br)on1 + [H] (hydrogen atom),95.2
C-H,Nc1[c]c(Br)on1 + [H] (hydrogen atom),122.1

Nc1cc(C(F)(F)F)on1

bond,radicals formed,bond dissociation enthalpy (kcal/mol)
C-N,[NH2] (amino radical) + FC(F)(F)c1c[c]no1,111.3
C-C,Nc1c[c]on1 + F[C](F)F,111.3
C-F,Nc1cc([C](F)F)on1 + [F] (fluorine atom),118.4
N-H,[NH]c1cc(C(F)(F)F)on1 + [H] (hydrogen atom),95.8
C-H,Nc1[c]c(C(F)(F)F)on1 + [H] (hydrogen atom),122.2

Nc1cc(CO)on1

bond,radicals formed,bond dissociation enthalpy (kcal/mol)
C-N,[NH2] (amino radical) + OCc1c[c]no1,110.1
C-C,Nc1c[c]on1 + [CH2]O,106.0
C-O,[CH2]c1cc(N)no1 + [OH] (hydroxyl radical),80.0
N-H,[NH]c1cc(CO)on1 + [H] (hydrogen atom),94.6
C-H,Nc1[c]c(CO)on1 + [H] (hydrogen atom),121.3
C-H,Nc1cc([CH]O)on1 + [H] (hydrogen atom),81.6
O-H,Nc1cc(C[O])on1 + [H] (hydrogen atom),105.9